**Conformers, computed (gas phase, atoms numbered as in the SMILES, hydrogens last, machine-learned potential, ±0.4 kJ/mol)**

CC(=O)[C@H]1OC[C@H](C#N)[C@@H]2[C@@H]1NC[C@H]2NC(=O)c1nnsn1

| conformer | shape | energy above the lowest (kJ/mol) |
| --- | --- | --- |
| 1 | C1-C2-C4-O5 42°; C13-C14-N15-C16 -81°; C14-N15-C16-O17 3°; N15-C16-C18-N19 175°; C2 on C4 equatorial; C8 on C7 equatorial; C14 on C10 equatorial; N12 on C11 equatorial | 0.0 |
| 2 | C1-C2-C4-O5 -24°; C13-C14-N15-C16 -152°; C14-N15-C16-O17 9°; N15-C16-C18-N19 2°; C2 on C4 equatorial; C8 on C7 equatorial; C14 on C10 equatorial; N12 on C11 equatorial | 3.9 |
| 3 | C1-C2-C4-O5 -48°; C13-C14-N15-C16 55°; C14-N15-C16-O17 -6°; N15-C16-C18-N19 -179°; C2 on C4 equatorial; C8 on C7 equatorial; C14 on C10 equatorial; N12 on C11 equatorial | 7.0 |
| 4 | C1-C2-C4-O5 -38°; C13-C14-N15-C16 -68°; C14-N15-C16-O17 5°; N15-C16-C18-N19 -1°; C2 on C4 equatorial; C8 on C7 equatorial; C14 on C10 equatorial; N12 on C11 equatorial | 10.4 |

CC(=O)[C@H]1OC[C@]1(Cl)Oc1nnns1

| conformer | shape | energy above the lowest (kJ/mol) |
| --- | --- | --- |
| 1 | C1-C2-C4-O5 -5°; C6-C7-O9-C10 61°; C7-O9-C10-N11 -10° | 0.0 |
| 2 | C1-C2-C4-O5 165°; C6-C7-O9-C10 -160°; C7-O9-C10-N11 8° | 3.0 |
| 3 | C1-C2-C4-O5 -8°; C6-C7-O9-C10 -163°; C7-O9-C10-N11 172° | 10.7 |

CC(=O)[C@H]1OC[C@@]1(Cl)Oc1nnns1

| conformer | shape | energy above the lowest (kJ/mol) |
| --- | --- | --- |
| 1 | C1-C2-C4-O5 -12°; C6-C7-O9-C10 -63°; C7-O9-C10-N11 9° | 0.0 |
| 2 | C1-C2-C4-O5 -9°; C6-C7-O9-C10 -65°; C7-O9-C10-N11 9° | 0.2 |
| 3 | C1-C2-C4-O5 119°; C6-C7-O9-C10 156°; C7-O9-C10-N11 -8° | 0.2 |

CC(=O)[C@H]1OCC[C@H](C(=O)[C@H]2CCC[C@H]2NN)[C@@]1(F)C(=O)O

| conformer | shape | energy above the lowest (kJ/mol) |
| --- | --- | --- |
| 1 | C1-C2-C4-O5 159°; C7-C8-C9-O10 -39°; C8-C9-C11-C12 168°; C14-C15-N16-N17 -173°; C15-N16-N17-H41 89°; C2 on C4 equatorial; C9 on C8 axial; F19 on C18 equatorial; C20 on C18 axial; hydrogen bond O22-H···O5 1.83 Å | 0.0 |
| 2 | C1-C2-C4-O5 47°; C7-C8-C9-O10 -43°; C8-C9-C11-C12 170°; C14-C15-N16-N17 -67°; C15-N16-N17-H41 33°; C2 on C4 equatorial; C9 on C8 axial; F19 on C18 equatorial; C20 on C18 axial | 0.3 |
| 3 | C1-C2-C4-O5 11°; C7-C8-C9-O10 -24°; C8-C9-C11-C12 176°; C14-C15-N16-N17 -68°; C15-N16-N17-H41 -83° | 4.0 |
| 4 | C1-C2-C4-O5 -1°; C7-C8-C9-O10 -105°; C8-C9-C11-C12 12°; C14-C15-N16-N17 77°; C15-N16-N17-H41 146°; hydrogen bond N16-H···O10 2.29 Å; hydrogen bond O22-H···O10 2.25 Å | 9.0 |
| 5 | C1-C2-C4-O5 -27°; C7-C8-C9-O10 -129°; C8-C9-C11-C12 143°; C14-C15-N16-N17 -66°; C15-N16-N17-H41 32° | 13.5 |

CC(=O)[C@H]1OCC[C@@H](C(=O)[C@H]2CCC[C@H]2NN)[C@@]1(F)C(=O)O

| conformer | shape | energy above the lowest (kJ/mol) |
| --- | --- | --- |
| 1 | C1-C2-C4-O5 12°; C7-C8-C9-O10 77°; C8-C9-C11-C12 145°; C14-C15-N16-N17 -82°; C15-N16-N17-H41 -39°; C2 on C4 axial; C9 on C8 axial; F19 on C18 axial; C20 on C18 equatorial | 0.0 |
| 2 | C1-C2-C4-O5 43°; C7-C8-C9-O10 20°; C8-C9-C11-C12 50°; C14-C15-N16-N17 76°; C15-N16-N17-H41 99°; C2 on C4 equatorial; C9 on C8 equatorial; F19 on C18 equatorial; C20 on C18 axial | 9.7 |
| 3 | C1-C2-C4-O5 -29°; C7-C8-C9-O10 122°; C8-C9-C11-C12 -175°; C14-C15-N16-N17 -64°; C15-N16-N17-H41 -87°; C2 on C4 equatorial; C9 on C8 equatorial; F19 on C18 equatorial; C20 on C18 axial | 17.0 |
| 4 | C1-C2-C4-O5 142°; C7-C8-C9-O10 152°; C8-C9-C11-C12 161°; C14-C15-N16-N17 -66°; C15-N16-N17-H41 -32°; C2 on C4 axial; C9 on C8 axial; F19 on C18 axial; C20 on C18 equatorial | 21.3 |
| 5 | C1-C2-C4-O5 3°; C7-C8-C9-O10 94°; C8-C9-C11-C12 -171°; C14-C15-N16-N17 -152°; C15-N16-N17-H41 105°; C2 on C4 axial; C9 on C8 axial; F19 on C18 axial; C20 on C18 equatorial; hydrogen bond N17-H···O21 2.21 Å | 21.8 |

CC(=O)[C@H]1OCC[C@]2(C(=O)Cc3ccncn3)CCCCS[C@H]12

| conformer | shape | energy above the lowest (kJ/mol) |
| --- | --- | --- |
| 1 | C1-C2-C4-O5 74°; C7-C8-C9-O10 -37°; C8-C9-C11-C12 61°; C9-C11-C12-C13 -124° | 0.0 |
| 2 | C1-C2-C4-O5 12°; C7-C8-C9-O10 158°; C8-C9-C11-C12 -80°; C9-C11-C12-C13 -70° | 2.6 |
| 3 | C1-C2-C4-O5 37°; C7-C8-C9-O10 -37°; C8-C9-C11-C12 -160°; C9-C11-C12-C13 -72° | 4.0 |
| 4 | C1-C2-C4-O5 10°; C7-C8-C9-O10 147°; C8-C9-C11-C12 -165°; C9-C11-C12-C13 -78° | 6.9 |
| 5 | C1-C2-C4-O5 38°; C7-C8-C9-O10 0°; C8-C9-C11-C12 168°; C9-C11-C12-C13 82°; C2 on C4 axial; C9 on C8 axial; C18 on C8 equatorial; S22 on C23 axial | 7.1 |